## Isomers (calculated, gas phase, 298.15 K)

### C10H13B2BrN5O4P (±0.3 kcal/mol)

| isomer | relative enthalpy (kcal/mol) |
| --- | --- |
| CP(C)n1c(Br)nc(B(O)O)c1/N=N/c1cc(B(O)O)ccn1 | 0.0 |
| CP(C)n1c(Br)nc(B(O)O)c1/N=N\c1cc(B(O)O)ccn1 | 17.1 |

### C9H11BN6O4 (±0.9 kcal/mol)

| isomer | relative enthalpy (kcal/mol) |
| --- | --- |
| O=C(N[C@H]1CCC[C@H]1B(O)O)c1nnnc2nnoc12 | 0.0 |
| O=[N+]([O-])COB(O)c1nccnc1CNc1c[nH]cn1 | 2.8 |

### C14H26N4O2Si (±0.9 kcal/mol)

| isomer | relative enthalpy (kcal/mol) |
| --- | --- |
| CC(=O)C[Si@](CN)(CCNC1CCCCC1)c1nnco1 | 0.0 |
| CC[C@H]1N[C@@H](CC(=O)n2ccnn2)COC[C@@H]1[Si](C)(C)C | 8.3 |

### C12H6F3N5O4 (±0.3 kcal/mol)

| isomer | relative enthalpy (kcal/mol) |
| --- | --- |
| N#Cc1c(C(=O)O)n[nH]c1C(=O)O/C=C/n1nccc1C(F)(F)F | 0.0 |
| N#Cc1c(C(=O)O)n[nH]c1C(=O)O/C=C\n1nccc1C(F)(F)F | 0.2 |

### C8H10N2 (±0.2 kcal/mol)

| isomer | relative enthalpy (kcal/mol) |
| --- | --- |
| C=CC/C=C/C=N/CC#N | 0.0 |
| C=CC/C=C\C=N\CC#N | 2.0 |
| C=CC/C=C/C=N\CC#N | 2.2 |
| C=CC/C=C\C=N/CC#N | 4.8 |

### C8H12O2S (±0.2 kcal/mol)

| isomer | relative enthalpy (kcal/mol) |
| --- | --- |
| CC(=O)C/C=C/C=C/[S@](C)=O | 0.0 |
| CC(=O)C/C=C\C=C\[S@](C)=O | 0.5 |
| CC(=O)C/C=C/C=C\[S@](C)=O | 2.1 |
| CC(=O)C/C=C\C=C/[S@](C)=O | 3.8 |

### C7H18FNSi (±0.5 kcal/mol)

| isomer | relative enthalpy (kcal/mol) |
| --- | --- |
| CN(C)[C@H](F)C[Si](C)(C)C | 0.0 |
| C[Si](C)(C)[C@H](CN)CCF | 2.4 |

### C14H24O2 (±0.3 kcal/mol)

| isomer | relative enthalpy (kcal/mol) |
| --- | --- |
| C1CCC(C[C@H]2CC[C@@H]3COCC[C@H]3O2)C1 | 0.0 |
| C1CCC(C[C@H]2CC[C@H]3COCC[C@H]3O2)C1 | 0.8 |
| C1CCC(C[C@H]2CC[C@@H]3COCC[C@@H]3O2)C1 | 3.5 |
| C1CCC(C[C@H]2CC[C@H]3COCC[C@@H]3O2)C1 | 6.8 |